Calculated bond strengths of CC(C)C(C)CC=O (gas phase, 298.15 K, from a machine-learned potential, ±0.02 eV)

| bond | radicals formed | bond dissociation enthalpy (eV) |
| --- | --- | --- |
| C-C | C[CH]C(C)C + [CH2]C=O | 3.480 |
| C-C | [CH2]C(C)C(C)C + formyl radical ([CH]=O) | 3.617 |
| C-C | isopropyl radical (C[CH]C) + C[CH]CC=O | 3.676 |
| C-C | methyl radical ([CH3]) + C[CH]C(C)CC=O | 3.784 |
| C-C | CC(C)[CH]CC=O + methyl radical ([CH3]) | 3.795 |
| C-H | CC(C)C(C)C[C]=O + hydrogen atom ([H]) | 3.861 |
| C-H | CC(C)C(C)[CH]C=O + hydrogen atom ([H]) | 3.904 |
| C-H | C[C](C)C(C)CC=O + hydrogen atom ([H]) | 4.182 |
| C-H | C[C](CC=O)C(C)C + hydrogen atom ([H]) | 4.184 |
| C-H | [CH2]C(C)C(C)CC=O + hydrogen atom ([H]) | 4.372 |
| C-H | [CH2]C(CC=O)C(C)C + hydrogen atom ([H]) | 4.399 |